**Proton affinities of CN(C)C1CCC(C2CC2)C1 (computed, isolated molecules, 298.15 K, from a machine-learned potential, ±2 kJ/mol)**

| ion formed | atom | proton affinity (kJ/mol) |
| --- | --- | --- |
| C[NH+](C)C1CCC(C2CC2)C1 | N | 977 |